Computed electron affinities of radicals (gas phase, 298.15 K, from a machine-learned potential, ±2 kJ/mol)

radical,anion,electron affinity (kJ/mol)
[NH]CCS(=O)(=O)NCF,[NH-]CCS(=O)(=O)NCF,125.0
[NH]CCS(=O)(=O)NCO,[NH-]CCS(=O)(=O)NCO,131.9
NCCNS(=O)(=O)[CH]O,NCCNS(=O)(=O)[CH-]O,141.4
N[CH]S(=O)(=O)NCCN,N[CH-]S(=O)(=O)NCCN,152.7
[NH]CCNS(=O)(=O)CN,[NH-]CCNS(=O)(=O)CN,186.9
NC[CH]S(=O)(=O)NCN,NC[CH-]S(=O)(=O)NCN,202.4
NC[CH]S(=O)(=O)NCF,NC[CH-]S(=O)(=O)NCF,213.0
NCCNS(=O)(=O)[CH]S,NCCNS(=O)(=O)[CH-]S,219.4
[NH]CS(=O)(=O)NCCN,[NH-]CS(=O)(=O)NCCN,227.9
NC[CH]S(=O)(=O)NCO,NC[CH-]S(=O)(=O)NCO,241.1
NCCS(=O)(=O)NC[O],NCCS(=O)(=O)NC[O-],289.1
NCCNS(=O)(=O)C[S],NCCNS(=O)(=O)C[S-],294.0
NCC[N]S(=O)(=O)CN,NCC[N-]S(=O)(=O)CN,305.5
NCCS(=O)(=O)[N]CN,NCCS(=O)(=O)[N-]CN,313.4
NCCNS(=O)(=O)C[O],NCCNS(=O)(=O)C[O-],314.9
NCC[N]S(=O)(=O)CS,NCC[N-]S(=O)(=O)CS,321.9
NCC[N]S(=O)(=O)CO,NCC[N-]S(=O)(=O)CO,329.0
NCCS(=O)(=O)[N]CO,NCCS(=O)(=O)[N-]CO,340.7
NCCS(=O)(=O)[N]CF,NCCS(=O)(=O)[N-]CF,352.9